Conformers (computed, gas phase, atoms numbered as in the SMILES, hydrogens last, ±0.1 kcal/mol)

ON[C@H]1CCC[C@@H]2CC[C@H](Cl)[C@H]21:

conformer: shape | ΔE (kcal/mol)
1: H13-O1-N2-C3 -126°; O1-N2-C3-C4 69°; N2 on C3 axial; C8 on C7 equatorial; C10 on C12 equatorial | 0.00
2: H13-O1-N2-C3 135°; O1-N2-C3-C4 154°; N2 on C3 axial; C8 on C7 equatorial; C10 on C12 equatorial | 0.82
3: H13-O1-N2-C3 129°; O1-N2-C3-C4 -76°; N2 on C3 axial; C8 on C7 equatorial; C10 on C12 equatorial | 1.38
4: H13-O1-N2-C3 -134°; O1-N2-C3-C4 -50°; N2 on C3 axial; C8 on C7 equatorial; C10 on C12 equatorial | 2.22

ON[C@H]1CCC[C@H]2CC[C@@H]21:

1: H11-O1-N2-C3 -125°; O1-N2-C3-C4 76°; N2 on C3 equatorial; C8 on C7 equatorial; C9 on C10 equatorial | 0.00
2: H11-O1-N2-C3 122°; O1-N2-C3-C4 168°; N2 on C3 equatorial; C8 on C7 equatorial; C9 on C10 equatorial | 0.13
3: H11-O1-N2-C3 125°; O1-N2-C3-C4 57°; N2 on C3 equatorial; C8 on C7 equatorial; C9 on C10 equatorial | 0.69
4: H11-O1-N2-C3 125°; O1-N2-C3-C4 -72°; N2 on C3 equatorial; C8 on C7 equatorial; C9 on C10 equatorial | 0.81
5: H11-O1-N2-C3 -124°; O1-N2-C3-C4 -55°; N2 on C3 equatorial; C8 on C7 equatorial; C9 on C10 equatorial | 1.06

ON[C@H]1CCC[C@@H]2CC[C@H]21:

1: H11-O1-N2-C3 -126°; O1-N2-C3-C4 75°; N2 on C3 axial; C8 on C7 equatorial; C9 on C10 equatorial | 0.00
2: H11-O1-N2-C3 127°; O1-N2-C3-C4 162°; N2 on C3 axial; C8 on C7 equatorial; C9 on C10 equatorial | 0.33
3: H11-O1-N2-C3 124°; O1-N2-C3-C4 58°; N2 on C3 axial; C8 on C7 equatorial; C9 on C10 equatorial | 0.72
4: H11-O1-N2-C3 -124°; O1-N2-C3-C4 178°; N2 on C3 axial; C8 on C7 equatorial; C9 on C10 equatorial | 0.88
5: H11-O1-N2-C3 128°; O1-N2-C3-C4 -64°; N2 on C3 axial; C8 on C7 equatorial; C9 on C10 equatorial | 2.96

ON[C@H]1CCC[C@H]2CCSC[C@H](C(F)(F)F)C[C@@H]21:

1: H19-O1-N2-C3 -123°; O1-N2-C3-C4 -59°; C11-C12-C13-F14 174°; N2 on C3 equatorial; C8 on C7 equatorial; C17 on C18 equatorial | 0.00
2: H19-O1-N2-C3 -123°; O1-N2-C3-C4 75°; C11-C12-C13-F14 -66°; N2 on C3 equatorial; C8 on C7 equatorial; C17 on C18 equatorial | 1.93
3: H19-O1-N2-C3 -125°; O1-N2-C3-C4 150°; C11-C12-C13-F14 -60°; N2 on C3 equatorial; C8 on C7 equatorial; C17 on C18 equatorial | 3.14
4: H19-O1-N2-C3 -124°; O1-N2-C3-C4 -61°; C11-C12-C13-F14 172° | 4.76
5: H19-O1-N2-C3 55°; O1-N2-C3-C4 71°; C11-C12-C13-F14 -66°; N2 on C3 equatorial; C8 on C7 equatorial; C17 on C18 equatorial | 5.38

ON[C@H]1CCC[C@H]2CCSC[C@@H](C(F)(F)F)C[C@H]21:

1: H19-O1-N2-C3 123°; O1-N2-C3-C4 60°; C11-C12-C13-F14 -56°; N2 on C3 equatorial; C8 on C7 equatorial; C17 on C18 axial | 0.00
2: H19-O1-N2-C3 -51°; O1-N2-C3-C4 173°; C11-C12-C13-F14 -57°; N2 on C3 equatorial; C8 on C7 equatorial; C17 on C18 axial | 1.19
3: H19-O1-N2-C3 126°; O1-N2-C3-C4 -66°; C11-C12-C13-F14 63°; N2 on C3 equatorial; C8 on C7 equatorial; C17 on C18 axial | 1.52
4: H19-O1-N2-C3 124°; O1-N2-C3-C4 61°; C11-C12-C13-F14 -56°; N2 on C3 axial; C8 on C7 axial; C17 on C18 equatorial | 2.29
5: H19-O1-N2-C3 135°; O1-N2-C3-C4 148°; C11-C12-C13-F14 -176°; N2 on C3 axial; C8 on C7 axial; C17 on C18 equatorial | 3.55

ON[C@H]1CCC[C@@H]2CCSC[C@H](C(F)(F)F)C[C@H]21:

1: H19-O1-N2-C3 -125°; O1-N2-C3-C4 75°; C11-C12-C13-F14 178°; N2 on C3 axial; C8 on C7 equatorial; C17 on C18 equatorial | 0.00
2: H19-O1-N2-C3 -127°; O1-N2-C3-C4 -176°; C11-C12-C13-F14 62°; N2 on C3 equatorial; C8 on C7 axial; C17 on C18 axial | 0.94
3: H19-O1-N2-C3 -126°; O1-N2-C3-C4 74°; C11-C12-C13-F14 -179°; N2 on C3 equatorial; C8 on C7 axial; C17 on C18 axial | 1.86
4: H19-O1-N2-C3 -131°; O1-N2-C3-C4 -60°; C11-C12-C13-F14 -61°; N2 on C3 axial; C8 on C7 equatorial; C17 on C18 equatorial | 2.25
5: H19-O1-N2-C3 -124°; O1-N2-C3-C4 169°; C11-C12-C13-F14 59°; N2 on C3 axial; C8 on C7 equatorial; C17 on C18 equatorial | 2.59